## Enthalpies of homolysis, calculated (isolated molecules, 298.15 K, some bonds left out, ±0.4 kcal/mol)

### C[Si](C)(C)CP

bond,radicals formed,enthalpy of homolysis (kcal/mol)
C-Si,[CH3] + C[Si](C)CP,92.1
C-Si,C[Si](C)C + [CH2]P,88.7
C-P,[CH2][Si](C)(C)C + [PH2],70.7
C-H,[CH2][Si](C)(C)CP + [H],101.2
C-H,C[Si](C)(C)[CH]P + [H],94.1
P-H,C[Si](C)(C)C[PH] + [H],79.7

### CC(N=[N+]=[N-])S(C)(=O)=O

bond,radicals formed,enthalpy of homolysis (kcal/mol)
C-C,[CH3] + CS(=O)(=O)[CH]N=[N+]=[N-],84.7
C-N,C[CH]S(C)(=O)=O + [N]=[N+]=[N-],72.2
C-S,C[CH]N=[N+]=[N-] + C[S](=O)=O,61.8
C-S,CC(N=[N+]=[N-])[S](=O)=O + [CH3],71.5
C-H,[CH2]C(N=[N+]=[N-])S(C)(=O)=O + [H],102.1
C-H,C[C](N=[N+]=[N-])S(C)(=O)=O + [H],91.8
C-H,[CH2]S(=O)(=O)C(C)N=[N+]=[N-] + [H],104.7

### CCC1=NNCC1

bond,radicals formed,enthalpy of homolysis (kcal/mol)
C-C,[CH3] + [CH2]C1=NNCC1,73.2
C-C,[CH2]C + [C]1=NNCC1,104.2
C-H,[CH2]CC1=NNCC1 + [H],101.9
C-H,C[CH]C1=NNCC1 + [H],82.8
N-H,CCC1=N[N]CC1 + [H],86.0
C-H,CCC1=NN[CH]C1 + [H],90.0
C-H,CCC1=NNC[CH]1 + [H],82.2

### OC1CNCOC1

bond,radicals formed,enthalpy of homolysis (kcal/mol)
C-O,[OH] + [CH]1CNCOC1,98.0
O-H,[O]C1CNCOC1 + [H],104.8
C-H,O[C]1CNCOC1 + [H],97.7
N-H,OC1C[N]COC1 + [H],99.3
C-H,OC1CN[CH]OC1 + [H],94.6
C-H,OC1[CH]OCNC1 + [H],96.0